Tautomers (calculated, gas phase, 298.15 K, ±0.5 kcal/mol):

{"tautomer_a": "N=C(O)c1cccc(CN)n1", "tautomer_b": "NCc1cccc(C(N)=O)n1", "delta_h_a_to_b_kcal_per_mol": -11.7, "delta_g_a_to_b_kcal_per_mol": -12.3, "b_at_equilibrium": ">99"}